Reaction enthalpies from bond strengths (calculated, isolated molecules, 298.15 K, bond dissociation enthalpies in kcal/mol, ±0.5 kcal/mol):

C#CCC1CNC1=O + chlorine, ClCl → O=C1NCC1Cl + chloromethylacetylene, C#CCCl
Broken: C-C in C#CCC1CNC1=O 79.7, Cl-Cl in chlorine, ClCl 57.8
Formed: C-Cl in O=C1NCC1Cl 82.1, C-Cl in chloromethylacetylene, C#CCCl 69.6
ΔH = 137.5 - 151.7 = -14.2 kcal/mol

CC(=O)NCS + hydrogen fluoride, F → CC(=O)F + NCS
Broken: C-N in CC(=O)NCS 96.2, F-H in hydrogen fluoride, F 136.3
Formed: C-F in CC(=O)F 121.7, N-H in NCS 100.7
ΔH = 232.5 - 222.4 = 10.1 kcal/mol